One bond to hydrogen stretched or pressed: calculated positions (Å) and forces (kcal/mol/Å, ±0.2); atoms in the order of the SMILES, hydrogens last

| molecule | bond | relaxed length (Å) | length (Å) | force on H, away from its neighbour (kcal/mol/Å) | energy above the relaxed shape (kcal/mol) |
| --- | --- | --- | --- | --- | --- |
| N#CCO[SiH2]CCO | C6–H13 | 1.092 | 0.960 | 146.5 | 8.4 |
| C[Si](C)(C)[C@H](O)Cc1ccco1 | C10–H27 | 1.074 | 0.989 | 93.0 | 3.7 |
| Nc1ccc([C@H](O)C[C@@H]2CO2)cc1 | C8–H20 | 1.093 | 0.962 | 144.3 | 8.3 |
| CC(C)(C)C[C@H](O)[C@H](O)CN | N11–H29 | 1.011 | 0.930 | 107.2 | 4.0 |
| CC(C)(C)CC(=O)CCCl | C1–H11 | 1.090 | 1.417 | -102.3 | 22.7 |
| COC(=O)COCOCc1ccc(F)cc1 | C5–H21 | 1.089 | 1.411 | -102.8 | 22.5 |

N#CCO[SiH2]CCO

| atom | x (Å) | y (Å) | z (Å) | Fx (kcal/mol/Å) | Fy (kcal/mol/Å) | Fz (kcal/mol/Å) |
| --- | --- | --- | --- | --- | --- | --- |
| N1 | 1.516 | -2.386 | -1.191 | -0.2 | 1.2 | -0.3 |
| C2 | 1.347 | -1.272 | -1.451 | 0.3 | -1.2 | 0.3 |
| C3 | 1.135 | 0.153 | -1.763 | -1.1 | 0.0 | -0.4 |
| O4 | -0.196 | 0.530 | -1.546 | 0.6 | -0.2 | -0.4 |
| Si5 | -0.703 | 1.437 | -0.257 | 2.2 | 0.5 | 0.8 |
| C6 | -1.380 | 0.367 | 1.113 | 130.9 | 37.0 | 30.2 |
| C7 | -0.530 | -0.871 | 1.325 | 2.2 | 1.8 | 0.4 |
| O8 | 0.832 | -0.442 | 1.351 | 0.8 | -1.7 | 0.0 |
| H9 | 1.383 | 0.309 | -2.813 | 0.0 | -0.1 | 0.2 |
| H10 | 1.832 | 0.732 | -1.153 | 0.2 | 0.2 | 0.3 |
| H11 | -1.772 | 2.306 | -0.781 | -0.3 | -0.2 | 0.0 |
| H12 | 0.434 | 2.265 | 0.190 | 0.0 | 0.1 | -0.1 |
| H13 | -2.283 | 0.111 | 0.911 | -137.7 | -39.0 | -31.2 |
| H14 | -1.413 | 0.967 | 2.026 | 2.4 | 0.6 | 0.2 |
| H15 | -0.784 | -1.374 | 2.260 | 0.0 | 0.1 | 0.1 |
| H16 | -0.684 | -1.576 | 0.505 | 0.0 | 0.2 | 0.0 |
| H17 | 1.391 | -1.221 | 1.298 | -0.3 | 0.6 | 0.0 |

C[Si](C)(C)[C@H](O)Cc1ccco1

| atom | x (Å) | y (Å) | z (Å) | Fx (kcal/mol/Å) | Fy (kcal/mol/Å) | Fz (kcal/mol/Å) |
| --- | --- | --- | --- | --- | --- | --- |
| C1 | 0.056 | 2.148 | 2.051 | 0.2 | -0.5 | 0.3 |
| Si2 | -1.157 | 1.156 | 1.031 | -0.4 | 0.2 | -0.3 |
| C3 | -2.405 | 2.277 | 0.221 | 0.7 | -0.5 | 0.2 |
| C4 | -2.012 | -0.121 | 2.090 | 0.1 | 0.1 | 0.4 |
| C5 | -0.194 | 0.262 | -0.334 | -0.1 | 0.1 | -0.4 |
| O6 | -1.169 | -0.419 | -1.132 | 0.4 | 0.0 | 0.1 |
| C7 | 0.855 | -0.726 | 0.194 | -0.5 | -0.3 | 0.0 |
| C8 | 1.581 | -1.392 | -0.916 | -0.3 | -0.2 | 0.6 |
| C9 | 1.430 | -2.585 | -1.549 | 0.7 | 1.1 | -0.1 |
| C10 | 2.387 | -2.605 | -2.618 | -14.7 | 66.5 | 59.9 |
| C11 | 3.038 | -1.421 | -2.554 | -0.3 | 0.3 | 0.5 |
| O12 | 2.561 | -0.665 | -1.528 | 0.1 | 0.7 | 0.1 |
| H13 | 0.768 | 1.503 | 2.569 | -0.1 | 0.2 | -0.1 |
| H14 | 0.622 | 2.844 | 1.431 | 0.1 | 0.2 | -0.2 |
| H15 | -0.468 | 2.732 | 2.809 | -0.1 | 0.1 | 0.2 |
| H16 | -1.916 | 3.022 | -0.407 | 0.0 | 0.2 | 0.0 |
| H17 | -3.077 | 1.696 | -0.409 | -0.3 | -0.2 | -0.3 |
| H18 | -3.003 | 2.805 | 0.965 | -0.2 | 0.3 | 0.2 |
| H19 | -2.650 | 0.354 | 2.836 | 0.1 | 0.0 | -0.1 |
| H20 | -1.296 | -0.751 | 2.621 | -0.1 | 0.1 | -0.2 |
| H21 | -2.637 | -0.765 | 1.471 | -0.1 | -0.2 | -0.1 |
| H22 | 0.329 | 1.009 | -0.947 | -0.1 | 0.0 | 0.1 |
| H23 | -0.697 | -0.936 | -1.794 | -0.1 | 0.1 | 0.1 |
| H24 | 1.568 | -0.201 | 0.832 | 0.1 | 0.0 | 0.1 |
| H25 | 0.358 | -1.492 | 0.792 | 0.3 | 0.2 | -0.1 |
| H26 | 0.735 | -3.359 | -1.273 | 0.0 | 0.1 | -0.1 |
| H27 | 2.549 | -3.330 | -3.271 | 15.1 | -68.3 | -61.3 |
| H28 | 3.832 | -0.982 | -3.130 | -0.6 | -0.3 | 0.4 |

Nc1ccc([C@H](O)C[C@@H]2CO2)cc1

| atom | x (Å) | y (Å) | z (Å) | Fx (kcal/mol/Å) | Fy (kcal/mol/Å) | Fz (kcal/mol/Å) |
| --- | --- | --- | --- | --- | --- | --- |
| N1 | 0.653 | 0.573 | -4.565 | -0.1 | 0.4 | -0.5 |
| C2 | 0.620 | 0.432 | -3.174 | -0.4 | 0.8 | 1.2 |
| C3 | 0.164 | 1.474 | -2.365 | 0.3 | -0.5 | -0.6 |
| C4 | 0.082 | 1.307 | -0.989 | -0.1 | 0.4 | -0.9 |
| C5 | 0.439 | 0.105 | -0.385 | 0.0 | -0.6 | 0.4 |
| C6 | 0.282 | -0.077 | 1.101 | 0.9 | -3.1 | 1.5 |
| O7 | 1.229 | -1.028 | 1.550 | 0.9 | 0.9 | -0.7 |
| C8 | -1.144 | -0.526 | 1.429 | 88.6 | -87.7 | 56.0 |
| C9 | -1.469 | -0.642 | 2.894 | 1.8 | -2.2 | 0.9 |
| C10 | -0.849 | 0.174 | 3.937 | -0.4 | -0.3 | 0.9 |
| O11 | -0.456 | -1.196 | 3.757 | -0.9 | 0.4 | 0.2 |
| C12 | 0.894 | -0.933 | -1.195 | -0.2 | 0.1 | 0.3 |
| C13 | 0.984 | -0.772 | -2.570 | 0.2 | -0.6 | -0.8 |
| H14 | 0.768 | 1.523 | -4.877 | -0.1 | -0.2 | 0.1 |
| H15 | 1.311 | -0.037 | -5.021 | 0.2 | -0.1 | 0.0 |
| H16 | -0.119 | 2.418 | -2.815 | 0.1 | -0.3 | 0.1 |
| H17 | -0.261 | 2.133 | -0.378 | 0.0 | 0.2 | 0.3 |
| H18 | 0.469 | 0.894 | 1.576 | 0.0 | 0.4 | 0.1 |
| H19 | 0.964 | -1.282 | 2.442 | -0.3 | -0.1 | 0.3 |
| H20 | -1.767 | 0.092 | 1.034 | -93.0 | 92.9 | -59.6 |
| H21 | -1.308 | -1.494 | 0.951 | 1.8 | -1.7 | 0.9 |
| H22 | -2.456 | -1.036 | 3.111 | 0.2 | 0.2 | 0.1 |
| H23 | -1.391 | 0.365 | 4.854 | 0.3 | 0.0 | -0.5 |
| H24 | -0.090 | 0.898 | 3.676 | 0.4 | 0.3 | -0.1 |
| H25 | 1.194 | -1.864 | -0.737 | 0.0 | 0.1 | 0.1 |
| H26 | 1.342 | -1.589 | -3.186 | -0.1 | 0.4 | 0.3 |

CC(C)(C)C[C@H](O)[C@H](O)CN

| atom | x (Å) | y (Å) | z (Å) | Fx (kcal/mol/Å) | Fy (kcal/mol/Å) | Fz (kcal/mol/Å) |
| --- | --- | --- | --- | --- | --- | --- |
| C1 | 1.854 | -2.310 | 0.013 | 0.3 | 0.5 | 0.6 |
| C2 | 1.537 | -0.876 | -0.412 | 0.3 | -0.1 | -0.1 |
| C3 | 2.507 | 0.069 | 0.295 | 0.3 | 0.2 | 0.0 |
| C4 | 1.723 | -0.762 | -1.923 | -0.2 | 0.5 | -0.1 |
| C5 | 0.080 | -0.595 | -0.007 | 0.1 | -0.4 | -0.1 |
| C6 | -0.543 | 0.711 | -0.459 | 0.0 | 1.0 | 0.4 |
| O7 | 0.001 | 1.780 | 0.312 | -0.6 | -0.6 | 0.2 |
| C8 | -2.071 | 0.708 | -0.346 | 0.5 | 0.9 | -0.3 |
| O9 | -2.555 | 1.979 | -0.756 | 0.2 | -0.4 | 0.2 |
| C10 | -2.618 | 0.395 | 1.044 | -2.8 | 0.7 | -0.4 |
| N11 | -2.467 | 1.571 | 1.902 | -99.2 | -17.0 | -23.0 |
| H12 | 2.892 | -2.558 | -0.215 | -0.2 | 0.0 | 0.0 |
| H13 | 1.705 | -2.439 | 1.087 | 0.1 | 0.0 | -0.2 |
| H14 | 1.213 | -3.024 | -0.506 | -0.3 | -0.4 | -0.3 |
| H15 | 2.334 | 1.105 | 0.011 | -0.1 | -0.2 | 0.0 |
| H16 | 2.395 | -0.002 | 1.378 | 0.0 | 0.0 | -0.1 |
| H17 | 3.536 | -0.197 | 0.044 | -0.2 | 0.0 | 0.0 |
| H18 | 2.726 | -1.088 | -2.203 | 0.0 | -0.1 | 0.0 |
| H19 | 1.004 | -1.386 | -2.459 | 0.0 | -0.2 | 0.1 |
| H20 | 1.605 | 0.266 | -2.267 | 0.1 | -0.1 | 0.0 |
| H21 | 0.012 | -0.651 | 1.083 | -0.1 | 0.0 | 0.1 |
| H22 | -0.539 | -1.406 | -0.404 | 0.1 | 0.0 | 0.0 |
| H23 | -0.321 | 0.884 | -1.516 | -0.1 | 0.0 | -0.1 |
| H24 | -0.449 | 2.574 | 0.006 | 0.2 | 0.0 | -0.2 |
| H25 | -2.450 | -0.038 | -1.048 | -0.2 | -0.3 | -0.2 |
| H26 | -2.791 | 2.425 | 0.072 | -0.2 | 0.1 | -0.3 |
| H27 | -3.686 | 0.197 | 0.947 | 0.5 | -0.4 | -0.3 |
| H28 | -2.149 | -0.510 | 1.436 | 0.4 | -0.1 | 0.5 |
| H29 | -1.572 | 1.698 | 2.119 | 103.1 | 16.3 | 24.3 |
| H30 | -2.994 | 1.466 | 2.755 | -1.9 | 0.2 | -0.7 |

CC(C)(C)CC(=O)CCCl

| atom | x (Å) | y (Å) | z (Å) | Fx (kcal/mol/Å) | Fy (kcal/mol/Å) | Fz (kcal/mol/Å) |
| --- | --- | --- | --- | --- | --- | --- |
| C1 | 2.090 | -0.756 | -0.455 | 64.5 | 39.5 | -25.6 |
| C2 | 0.855 | -0.070 | -1.034 | 8.1 | 6.0 | -3.4 |
| C3 | 0.929 | -0.108 | -2.559 | -0.7 | -0.1 | -0.5 |
| C4 | 0.815 | 1.385 | -0.571 | -0.7 | 0.7 | 0.1 |
| C5 | -0.432 | -0.813 | -0.612 | 0.7 | -2.0 | 0.6 |
| C6 | -0.708 | -0.755 | 0.873 | -0.7 | 0.6 | 0.6 |
| O7 | -0.086 | -1.431 | 1.666 | 0.7 | -0.3 | 0.0 |
| C8 | -1.800 | 0.185 | 1.335 | 0.0 | -0.7 | -0.5 |
| C9 | -1.895 | 0.238 | 2.841 | -0.2 | -0.5 | 0.9 |
| Cl10 | -3.207 | 1.342 | 3.341 | -0.1 | 0.2 | -0.2 |
| H11 | 3.259 | -0.076 | -0.879 | -84.0 | -49.6 | 30.9 |
| H12 | 2.154 | -1.790 | -0.797 | 5.9 | 2.8 | -2.6 |
| H13 | 2.070 | -0.767 | 0.632 | 5.9 | 3.7 | -0.6 |
| H14 | 1.838 | 0.383 | -2.906 | -0.1 | -0.1 | 0.5 |
| H15 | 0.075 | 0.402 | -3.007 | -0.3 | -0.2 | 0.2 |
| H16 | 0.940 | -1.137 | -2.921 | 0.1 | 0.2 | -0.1 |
| H17 | 0.820 | 1.460 | 0.518 | 0.0 | -0.1 | 0.0 |
| H18 | 1.690 | 1.919 | -0.939 | 0.1 | -0.6 | 0.0 |
| H19 | -0.072 | 1.897 | -0.948 | -0.3 | -0.3 | 0.2 |
| H20 | -0.335 | -1.864 | -0.889 | -0.4 | -0.2 | 0.0 |
| H21 | -1.278 | -0.390 | -1.158 | 1.0 | 0.3 | -0.1 |
| H22 | -1.616 | 1.176 | 0.919 | 0.0 | 0.5 | -0.2 |
| H23 | -2.745 | -0.152 | 0.901 | 0.0 | -0.1 | 0.0 |
| H24 | -2.115 | -0.737 | 3.262 | 0.1 | 0.4 | -0.3 |
| H25 | -0.977 | 0.609 | 3.285 | 0.2 | 0.1 | 0.1 |

COC(=O)COCOCc1ccc(F)cc1

| atom | x (Å) | y (Å) | z (Å) | Fx (kcal/mol/Å) | Fy (kcal/mol/Å) | Fz (kcal/mol/Å) |
| --- | --- | --- | --- | --- | --- | --- |
| C1 | -2.225 | 1.545 | 0.810 | 1.1 | -0.5 | 0.2 |
| O2 | -2.596 | 0.259 | 0.294 | 0.0 | -1.0 | -1.0 |
| C3 | -1.937 | -0.766 | 0.841 | -5.8 | -5.8 | 6.4 |
| O4 | -1.134 | -0.660 | 1.730 | 1.4 | 0.4 | -0.5 |
| C5 | -2.378 | -2.086 | 0.231 | -53.0 | -35.6 | 48.0 |
| O6 | -1.300 | -2.974 | 0.052 | -10.0 | 1.4 | 9.3 |
| C7 | -0.579 | -2.694 | -1.119 | -1.6 | 1.8 | -3.1 |
| O8 | -0.014 | -1.420 | -1.121 | 0.3 | -0.3 | 0.3 |
| C9 | 1.122 | -1.316 | -0.256 | -0.6 | -0.2 | 0.8 |
| C10 | 1.532 | 0.123 | -0.190 | 0.3 | 0.6 | 0.3 |
| C11 | 1.627 | 0.777 | 1.035 | 0.3 | 0.6 | -1.2 |
| C12 | 2.009 | 2.114 | 1.103 | -0.1 | -0.7 | 0.2 |
| C13 | 2.279 | 2.781 | -0.076 | 0.0 | -0.3 | -0.5 |
| F14 | 2.642 | 4.074 | -0.023 | 0.0 | 0.1 | -0.1 |
| C15 | 2.187 | 2.166 | -1.314 | -0.1 | 0.0 | 0.4 |
| C16 | 1.815 | 0.829 | -1.361 | -0.1 | 0.5 | 0.3 |
| H17 | -2.436 | 1.599 | 1.875 | 0.0 | -0.3 | -0.1 |
| H18 | -2.824 | 2.261 | 0.262 | -0.4 | 0.3 | -0.2 |
| H19 | -1.164 | 1.717 | 0.642 | -0.5 | 0.1 | 0.1 |
| H20 | -2.897 | -1.896 | -0.710 | -2.4 | -2.2 | 1.6 |
| H21 | -3.320 | -2.673 | 1.102 | 70.8 | 42.1 | -61.5 |
| H22 | -1.243 | -2.722 | -1.986 | 0.4 | -0.2 | 0.2 |
| H23 | 0.182 | -3.473 | -1.183 | 0.0 | -0.4 | 0.4 |
| H24 | 0.866 | -1.681 | 0.738 | 0.1 | 0.3 | -0.4 |
| H25 | 1.926 | -1.934 | -0.668 | 0.2 | -0.3 | -0.3 |
| H26 | 1.379 | 0.244 | 1.941 | -0.3 | -0.2 | 0.5 |
| H27 | 2.088 | 2.635 | 2.046 | 0.0 | 0.0 | 0.0 |
| H28 | 2.404 | 2.729 | -2.209 | 0.1 | -0.1 | 0.0 |
| H29 | 1.730 | 0.331 | -2.317 | -0.1 | -0.2 | -0.1 |